# Calculated reaction thermochemistry (gas phase, 298.15 K, ±0.03 eV)

reaction: heat of reaction (eV), Gibbs energy of reaction (eV)
CC1(C(F)F)OCCO1 + chlorine (ClCl) → CC1(C(F)(F)Cl)OCCO1 + hydrogen chloride (Cl): -1.273, -1.234
CC1(C(F)F)OCCO1 + methane (C) → CC1(C)OCCO1 + FCF: 0.221, 0.150
CC1(C(F)F)OCCO1 + chlorine (ClCl) → FC(F)C1(CCl)OCCO1 + hydrogen chloride (Cl): -1.109, -1.084